Reaction thermochemistry (computed, isolated molecules, 298.15 K, from a machine-learned potential, ±0.9 kcal/mol)

reaction,type,ΔH (kcal/mol)
NC(O)(Cc1ccc(F)cc1)C1CC1 + O[N+](=O)[O-] (nitric acid) = NC(O)(Cc1ccc(F)c([N+](=O)[O-])c1)C1CC1 + O (water),nitration of the aromatic ring with nitric acid,-23.0